# Computed vibrations (gas phase, harmonic)

## CP(C)[C@@H]1CCS[C@@H]2SC[C@@H](S[C@@H](C=O)Oc3cccnn3)[C@@H]2C1, C16H23N2O2PS3

Vibrational wavenumbers, cm⁻¹: 5, 20, 25, 29, 44, 51, 73, 89, 94, 117, 128, 142, 155, 178, 190, 194, 203, 213, 224, 240, 260, 265, 277, 291, 306, 316, 331, 378, 383, 396, 405, 436, 459, 461, 515, 540, 581, 609, 633, 670, 686, 689, 702, 724, 743, 752, 756, 782, 812, 824, 828, 832, 842, 862, 870, 874, 897, 904, 932, 933, 942, 960, 985, 999, 1008, 1016, 1027, 1046, 1055, 1057, 1095, 1101, 1109, 1113, 1118, 1135, 1158, 1184, 1188, 1212, 1218, 1226, 1247, 1250, 1252, 1262, 1299, 1308, 1316, 1320, 1328, 1330, 1339, 1352, 1360, 1376, 1387, 1395, 1396, 1430, 1459, 1463, 1469, 1472, 1474, 1481, 1482, 1495, 1496, 1604, 1637, 1791, 2962, 2977, 3001, 3021, 3024, 3026, 3031, 3042, 3045, 3066, 3073, 3081, 3082, 3087, 3095, 3110, 3112, 3122, 3130, 3142, 3198, 3211, 3225
Zero-point energy: 982 kJ/mol
Entropy at 298.15 K (vibrations below 60 cm^-1 counted as 60): 709.5 J/(mol K)
Rotational constants (GHz): 0.215, 0.141, 0.116

## CP(C)[C@@H]1CCS[C@H]2SC[C@@H](S[C@@H](C=O)Oc3cccnn3)[C@H]2C1, C16H23N2O2PS3

Vibrational wavenumbers, cm⁻¹: 11, 21, 36, 42, 48, 60, 81, 89, 99, 103, 123, 141, 170, 192, 196, 201, 211, 217, 231, 238, 246, 249, 273, 300, 317, 323, 359, 373, 387, 395, 419, 471, 487, 546, 553, 579, 593, 593, 634, 666, 681, 689, 697, 704, 717, 729, 744, 754, 775, 825, 826, 830, 836, 868, 878, 894, 900, 918, 926, 933, 943, 964, 977, 990, 1006, 1007, 1013, 1029, 1043, 1058, 1082, 1100, 1107, 1117, 1151, 1154, 1176, 1180, 1184, 1213, 1221, 1231, 1236, 1240, 1256, 1284, 1290, 1313, 1317, 1318, 1321, 1331, 1336, 1346, 1348, 1371, 1392, 1397, 1407, 1432, 1459, 1466, 1467, 1472, 1476, 1479, 1480, 1485, 1497, 1606, 1635, 1776, 2963, 2991, 2992, 3020, 3021, 3022, 3030, 3036, 3047, 3062, 3075, 3079, 3083, 3096, 3097, 3109, 3109, 3123, 3125, 3126, 3198, 3210, 3222
Zero-point energy: 983 kJ/mol
Entropy at 298.15 K (vibrations below 60 cm^-1 counted as 60): 705.3 J/(mol K)
Rotational constants (GHz): 0.372, 0.100, 0.092

## C=C[C@@]1(OC)CC[C@@H]1Cl, C7H11ClO

Vibrational wavenumbers, cm⁻¹: 83, 103, 135, 165, 182, 212, 272, 311, 342, 390, 457, 537, 603, 663, 707, 772, 887, 907, 946, 953, 970, 1013, 1024, 1084, 1118, 1132, 1156, 1185, 1193, 1230, 1244, 1254, 1268, 1309, 1318, 1330, 1462, 1474, 1480, 1497, 1503, 1512, 1692, 3034, 3082, 3094, 3112, 3114, 3142, 3149, 3150, 3151, 3163, 3238
Zero-point energy: 440 kJ/mol
Entropy at 298.15 K (vibrations below 60 cm^-1 counted as 60): 403.3 J/(mol K)
Rotational constants (GHz): 1.563, 1.235, 1.114